Calculated reaction enthalpies from bond strengths (gas phase, 298.15 K, bond dissociation enthalpies in kcal/mol, ±0.5 kcal/mol)

O=C(CO)CCF + hydrogen fluoride (F) → OCF + O=CCCF: ΔH 12.7 kcal/mol
  broken: C-C in O=C(CO)CCF 82.8, F-H in hydrogen fluoride (F) 136.3
  formed: C-F in OCF 116.6, C-H in O=CCCF 89.8

NN1CCCCC1 + hydrogen fluoride (F) → NF + piperidine (C1CCNCC1): ΔH 35.7 kcal/mol
  broken: N-N in NN1CCCCC1 64.2, F-H in hydrogen fluoride (F) 136.3
  formed: N-F in NF 69.7, N-H in piperidine (C1CCNCC1) 95.1